Computed bond strengths (isolated molecules, 298.15 K, from a machine-learned potential, ±0.02 eV)

**[N-]=[N+]=NCc1ccc(F)cc1**

bond,radicals formed,bond dissociation enthalpy (eV)
C-F,[N-]=[N+]=NCc1cc[c]cc1 + [F],5.486
C-H,[N-]=[N+]=NCc1c[c]c(F)cc1 + [H],5.001
C-H,[N-]=[N+]=NCc1[c]cc(F)cc1 + [H],4.910
C-C,[CH2]N=[N+]=[N-] + Fc1cc[c]cc1,4.106
C-H,[N-]=[N+]=N[CH]c1ccc(F)cc1 + [H],3.513
C-N,[N]=[N+]=[N-] + [CH2]c1ccc(F)cc1,2.584

**[N-]=[N+]=NCc1ccc([N+](=O)[O-])cc1**

bond,radicals formed,bond dissociation enthalpy (eV)
C-H,[N-]=[N+]=NCc1c[c]c([N+](=O)[O-])cc1 + [H],5.016
C-H,[N-]=[N+]=NCc1[c]cc([N+](=O)[O-])cc1 + [H],4.934
C-C,[CH2]N=[N+]=[N-] + O=[N+]([O-])c1cc[c]cc1,4.075
C-H,[N-]=[N+]=N[CH]c1ccc([N+](=O)[O-])cc1 + [H],3.436
C-N,[N-]=[N+]=NCc1cc[c]cc1 + O=[N+][O-],3.169
C-N,[N]=[N+]=[N-] + [CH2]c1ccc([N+](=O)[O-])cc1,2.512

**[N-]=[N+]=NCc1ccccc1**

bond,radicals formed,bond dissociation enthalpy (eV)
C-H,[N-]=[N+]=NCc1cc[c]cc1 + [H],4.898
C-H,[N-]=[N+]=NCc1[c]cccc1 + [H],4.897
C-H,[N-]=[N+]=NCc1c[c]ccc1 + [H],4.892
C-C,[CH2]N=[N+]=[N-] + [c]1ccccc1,4.077
C-H,[N-]=[N+]=N[CH]c1ccccc1 + [H],3.505
C-N,[N]=[N+]=[N-] + [CH2]c1ccccc1,2.585